## Electron affinities of radicals (computed, gas phase, 298.15 K, ±0.6 kcal/mol)

radical,anion,electron affinity (kcal/mol)
COC(=O)[C](NC(=O)c1ccccc1)C(=O)O,COC(=O)[C-](NC(=O)c1ccccc1)C(=O)O,69.9
COC(=O)C([N]C(=O)c1ccccc1)C(=O)O,COC(=O)C([N-]C(=O)c1ccccc1)C(=O)O,93.9
COC(=O)C(NC(=O)c1ccccc1)C([O])=O,COC(=O)C(NC(=O)c1ccccc1)C(=O)[O-],100.0